## Conformers, computed (gas phase, atoms numbered as in the SMILES, hydrogens last, ±0.4 kJ/mol)

### NC(=O)COC(=O)C[SiH3]

conformer,shape,relative energy (kJ/mol)
1,H10-N1-C2-O3 176°; N1-C2-C4-O5 8°; C2-C4-O5-C6 -171°; C4-O5-C6-O7 0°; O5-C6-C8-Si9 -76°,0.0
2,H10-N1-C2-O3 172°; N1-C2-C4-O5 -6°; C2-C4-O5-C6 -94°; C4-O5-C6-O7 -1°; O5-C6-C8-Si9 -89°,0.4
3,H10-N1-C2-O3 162°; N1-C2-C4-O5 168°; C2-C4-O5-C6 -66°; C4-O5-C6-O7 -11°; O5-C6-C8-Si9 -83°,1.5
4,H10-N1-C2-O3 -179°; N1-C2-C4-O5 -1°; C2-C4-O5-C6 178°; C4-O5-C6-O7 0°; O5-C6-C8-Si9 169°,4.5

### NC(=O)COC(=O)Cc1ccc(C(F)(F)F)cc1

conformer,shape,relative energy (kJ/mol)
1,H19-N1-C2-O3 1°; N1-C2-C4-O5 -4°; C2-C4-O5-C6 -94°; C4-O5-C6-O7 -6°; O5-C6-C8-C9 -74°,0.0
2,H19-N1-C2-O3 0°; N1-C2-C4-O5 -5°; C2-C4-O5-C6 -92°; C4-O5-C6-O7 -6°; O5-C6-C8-C9 -75°,0.2
3,H19-N1-C2-O3 -3°; N1-C2-C4-O5 58°; C2-C4-O5-C6 -87°; C4-O5-C6-O7 1°; O5-C6-C8-C9 -92°; hydrogen bond N1-H···O7 2.10 Å,5.2
4,H19-N1-C2-O3 5°; N1-C2-C4-O5 -57°; C2-C4-O5-C6 88°; C4-O5-C6-O7 -4°; O5-C6-C8-C9 173°; hydrogen bond N1-H···O7 2.10 Å,7.7

### NC(=O)COC(=O)Cc1ccc([N+](=O)[O-])cc1

conformer,shape,relative energy (kJ/mol)
1,H18-N1-C2-O3 2°; N1-C2-C4-O5 -5°; C2-C4-O5-C6 -91°; C4-O5-C6-O7 -5°; O5-C6-C8-C9 -76°,0.0
2,H18-N1-C2-O3 179°; N1-C2-C4-O5 8°; C2-C4-O5-C6 -171°; C4-O5-C6-O7 -1°; O5-C6-C8-C9 -78°,3.9
3,H18-N1-C2-O3 -2°; N1-C2-C4-O5 -1°; C2-C4-O5-C6 -179°; C4-O5-C6-O7 0°; O5-C6-C8-C9 -177°,5.7
4,H18-N1-C2-O3 9°; N1-C2-C4-O5 164°; C2-C4-O5-C6 -66°; C4-O5-C6-O7 -6°; O5-C6-C8-C9 -68°,6.6
5,H18-N1-C2-O3 -160°; N1-C2-C4-O5 -163°; C2-C4-O5-C6 69°; C4-O5-C6-O7 5°; O5-C6-C8-C9 -68°,7.4

### NCC(=O)OCBr

conformer,shape,relative energy (kJ/mol)
1,H8-N1-C2-C3 60°; N1-C2-C3-O4 3°; C2-C3-O5-C6 -176°; C3-O5-C6-Br7 84°,0.0
2,H8-N1-C2-C3 59°; N1-C2-C3-O4 0°; C2-C3-O5-C6 -180°; C3-O5-C6-Br7 -180°,8.8
3,H8-N1-C2-C3 -180°; N1-C2-C3-O4 -145°; C2-C3-O5-C6 177°; C3-O5-C6-Br7 -86°,10.4
4,H8-N1-C2-C3 40°; N1-C2-C3-O4 -22°; C2-C3-O5-C6 176°; C3-O5-C6-Br7 -179°,14.1
5,H8-N1-C2-C3 62°; N1-C2-C3-O4 -163°; C2-C3-O5-C6 178°; C3-O5-C6-Br7 180°,14.8